Interaction energies (computed, gas phase, molecules kept rigid in the shapes that they have in contact, zero with the same shapes far apart, ±0.4 kJ/mol):

COC[C@@H]1C=N1 and benzene, c1ccccc1, C···C:

distance (Å),interaction energy (kJ/mol)
2.91,-12.3
3.11,-19.3
3.31,-21.0
3.51,-20.0
3.71,-17.8
4.01,-14.2
4.31,-10.9
4.81,-6.8
5.31,-4.2
6.31,-1.7
7.31,-0.8
9.31,-0.3

N/C=C/[SiH3] and dimethyl sulfide, CSC, H···S:

distance (Å),interaction energy (kJ/mol)
2.23,-10.3
2.43,-19.8
2.63,-22.0
2.83,-20.8
3.03,-18.4
3.33,-14.3
3.63,-10.9
4.13,-6.8
4.63,-4.4
5.63,-2.0
6.63,-1.0
8.63,-0.4

CSCN=C=O and acetic acid, CC(=O)O, S···H:

distance (Å),interaction energy (kJ/mol)
1.89,-21.4
2.09,-42.0
2.29,-46.6
2.49,-44.1
2.69,-38.9
2.99,-30.2
3.29,-22.7
3.79,-13.8
4.29,-8.5
5.29,-3.4
6.29,-1.4
8.29,-0.4

methanol, CO and hydrogen cyanide, C#N, O···H:

distance (Å),interaction energy (kJ/mol)
1.60,-9.2
1.80,-21.7
2.00,-24.5
2.20,-23.1
2.40,-20.3
2.70,-15.9
3.00,-12.2
3.50,-8.1
4.00,-5.6
5.00,-3.0
6.00,-1.8
8.00,-0.8